**Calculated electron affinities of radicals (gas phase, 298.15 K, machine-learned potential, ±0.02 eV)**

radical: anion, electron affinity (eV)
[CH2]C(=O)OCN=CN: [CH2-]C(=O)OCN=CN, 2.086
CC(=O)OCN=C[NH]: CC(=O)OCN=C[NH-], 2.575
CCC=CCC[NH]: CCC=CCC[NH-], 0.827